Bonds broken and formed (calculated, isolated molecules, 298.15 K, bond dissociation enthalpies in kJ/mol, machine-learned potential, ±2 kJ/mol)

CC(C)c1cc(S(C)(=O)=O)n[nH]1 + ClCl (chlorine) -> CS(=O)(=O)c1cc(Cl)[nH]n1 + CC(C)Cl: ΔH -72 kJ/mol
  broken: C-C in CC(C)c1cc(S(C)(=O)=O)n[nH]1 461, Cl-Cl in ClCl (chlorine) 242
  formed: C-Cl in CS(=O)(=O)c1cc(Cl)[nH]n1 418, C-Cl in CC(C)Cl 357

CC(C)c1cc(S)[nH]n1 + ClCl (chlorine) -> CC(C)c1n[nH]c(S)c1Cl + Cl (hydrogen chloride): ΔH -112 kJ/mol
  broken: C-H in CC(C)c1cc(S)[nH]n1 505, Cl-Cl in ClCl (chlorine) 242
  formed: C-Cl in CC(C)c1n[nH]c(S)c1Cl 428, H-Cl in Cl (hydrogen chloride) 431

CC(C)c1cc(S)n[nH]1 + ClCl (chlorine) -> CC(CCl)c1cc(S)n[nH]1 + Cl (hydrogen chloride): ΔH -120 kJ/mol
  broken: C-H in CC(C)c1cc(S)n[nH]1 425, Cl-Cl in ClCl (chlorine) 242
  formed: C-Cl in CC(CCl)c1cc(S)n[nH]1 356, H-Cl in Cl (hydrogen chloride) 431